# Calculated conformers (gas phase, atoms numbered as in the SMILES, hydrogens last, ±0.1 kcal/mol)

## NCc1cc(C=O)cc([C@H](CCCO)n2cnnc2)n1

conformer	shape	energy above the lowest (kcal/mol)
1	H21-N1-C2-C3 74°; N1-C2-C3-C4 -115°; C4-C5-C6-O7 1°; C8-C9-C10-C11 97°; C9-C10-C11-C12 60°; hydrogen bond O14-H···N20 2.04 Å	0.00
2	H21-N1-C2-C3 62°; N1-C2-C3-C4 -120°; C4-C5-C6-O7 -179°; C8-C9-C10-C11 -111°; C9-C10-C11-C12 62°	0.34
3	H21-N1-C2-C3 -74°; N1-C2-C3-C4 -13°; C4-C5-C6-O7 1°; C8-C9-C10-C11 -113°; C9-C10-C11-C12 62°	0.41
4	H21-N1-C2-C3 -77°; N1-C2-C3-C4 -21°; C4-C5-C6-O7 -180°; C8-C9-C10-C11 -114°; C9-C10-C11-C12 178°	0.71
5	H21-N1-C2-C3 173°; N1-C2-C3-C4 130°; C4-C5-C6-O7 1°; C8-C9-C10-C11 -117°; C9-C10-C11-C12 60°	0.85

## COc1ccccc1CCCc1ncsn1

conformer	shape	energy above the lowest (kcal/mol)
1	C1-O2-C3-C4 4°; C7-C8-C9-C10 -83°; C8-C9-C10-C11 -64°; C9-C10-C11-C12 75°; C10-C11-C12-N13 41°	0.00
2	C1-O2-C3-C4 0°; C7-C8-C9-C10 -101°; C8-C9-C10-C11 65°; C9-C10-C11-C12 65°; C10-C11-C12-N13 66°	0.34
3	C1-O2-C3-C4 5°; C7-C8-C9-C10 -81°; C8-C9-C10-C11 -62°; C9-C10-C11-C12 -66°; C10-C11-C12-N13 -27°	0.69
4	C1-O2-C3-C4 0°; C7-C8-C9-C10 101°; C8-C9-C10-C11 -68°; C9-C10-C11-C12 -67°; C10-C11-C12-N13 100°	0.92
5	C1-O2-C3-C4 -1°; C7-C8-C9-C10 -102°; C8-C9-C10-C11 -177°; C9-C10-C11-C12 -62°; C10-C11-C12-N13 -66°	1.13

## CC(C)c1c[nH]c(C=O)n1

conformer	shape	energy above the lowest (kcal/mol)
1	C1-C2-C4-C5 -118°; N6-C7-C8-O9 0°	0.00
2	C1-C2-C4-C5 62°; N6-C7-C8-O9 0°	1.08
3	C1-C2-C4-C5 -118°; N6-C7-C8-O9 -180°	6.32
4	C1-C2-C4-C5 62°; N6-C7-C8-O9 180°	7.48

## Cc1ccc(CC(=O)O[C@H](C)CN(C)C)cc1

conformer	shape	energy above the lowest (kcal/mol)
1	C4-C5-C6-C7 68°; C5-C6-C7-O8 -103°; C6-C7-O9-C10 -173°; C7-O9-C10-C11 -156°; O9-C10-C12-N13 79°	0.00
2	C4-C5-C6-C7 85°; C5-C6-C7-O8 -95°; C6-C7-O9-C10 -170°; C7-O9-C10-C11 -157°; O9-C10-C12-N13 -168°	0.41
3	C4-C5-C6-C7 -84°; C5-C6-C7-O8 13°; C6-C7-O9-C10 -170°; C7-O9-C10-C11 -141°; O9-C10-C12-N13 -60°	0.82
4	C4-C5-C6-C7 -98°; C5-C6-C7-O8 -96°; C6-C7-O9-C10 -175°; C7-O9-C10-C11 -86°; O9-C10-C12-N13 178°	1.00
5	C4-C5-C6-C7 -102°; C5-C6-C7-O8 -110°; C6-C7-O9-C10 -178°; C7-O9-C10-C11 -88°; O9-C10-C12-N13 177°	1.14

## O=Cc1n[nH]c(O)n1

conformer	shape	energy above the lowest (kcal/mol)
1	O1-C2-C3-N4 -180°; N5-C6-O7-H11 180°	0.00
2	O1-C2-C3-N4 0°; N5-C6-O7-H11 -180°	1.15
3	O1-C2-C3-N4 -180°; N5-C6-O7-H11 3°	6.38

## O=C(CF)Nc1cccc(S)c1

conformer	shape	energy above the lowest (kcal/mol)
1	O1-C2-C3-F4 -179°; O1-C2-N5-C6 0°; C2-N5-C6-C7 180°; C9-C10-S11-H19 -179°	0.00
2	O1-C2-C3-F4 179°; O1-C2-N5-C6 1°; C2-N5-C6-C7 180°; C9-C10-S11-H19 1°	0.39
3	O1-C2-C3-F4 180°; O1-C2-N5-C6 0°; C2-N5-C6-C7 0°; C9-C10-S11-H19 -2°	0.46
4	O1-C2-C3-F4 -180°; O1-C2-N5-C6 0°; C2-N5-C6-C7 2°; C9-C10-S11-H19 -180°	0.63